Bond lengths and angles, calculated (gas phase, atoms numbered as in the SMILES, hydrogens last)

**NC(=O)c1ccncc1-c1ccccc1**

{"bond": "N1-C2", "length_angstrom": 1.357}
{"bond": "C2=O3", "length_angstrom": 1.216}
{"bond": "C2-C4", "length_angstrom": 1.505}
{"bond": "C4:C5", "length_angstrom": 1.392}
{"bond": "C5:C6", "length_angstrom": 1.386}
{"bond": "C6:N7", "length_angstrom": 1.337}
{"bond": "N7:C8", "length_angstrom": 1.331}
{"bond": "C8:C9", "length_angstrom": 1.400}
{"bond": "C9-C10", "length_angstrom": 1.481}
{"bond": "C10:C11", "length_angstrom": 1.398}
{"bond": "C11:C12", "length_angstrom": 1.388}
{"bond": "C12:C13", "length_angstrom": 1.392}
{"bond": "C13:C14", "length_angstrom": 1.390}
{"bond": "C14:C15", "length_angstrom": 1.392}
{"bond": "C9:C4", "length_angstrom": 1.399}
{"bond": "C15:C10", "length_angstrom": 1.396}

{"angle": "N1-C2-O3", "value_degrees": 122.8}
{"angle": "N1-C2-C4", "value_degrees": 116.3}
{"angle": "O3-C2-C4", "value_degrees": 120.8}
{"angle": "C2-C4-C5", "value_degrees": 116.2}
{"angle": "C2-C4-C9", "value_degrees": 125.5}
{"angle": "C5-C4-C9", "value_degrees": 118.4}
{"angle": "C4-C5-C6", "value_degrees": 119.3}
{"angle": "C5-C6-N7", "value_degrees": 123.3}
{"angle": "C6-N7-C8", "value_degrees": 116.9}
{"angle": "N7-C8-C9", "value_degrees": 124.9}
{"angle": "C8-C9-C10", "value_degrees": 118.8}
{"angle": "C8-C9-C4", "value_degrees": 117.2}
{"angle": "C10-C9-C4", "value_degrees": 124.0}
{"angle": "C9-C10-C11", "value_degrees": 120.5}

**CC(C)(C)Oc1cnn(C=O)n1**

{"bond": "C1-C2", "length_angstrom": 1.517}
{"bond": "C2-C3", "length_angstrom": 1.519}
{"bond": "C2-C4", "length_angstrom": 1.519}
{"bond": "C2-O5", "length_angstrom": 1.464}
{"bond": "O5-C6", "length_angstrom": 1.326}
{"bond": "C6:C7", "length_angstrom": 1.425}
{"bond": "C7:N8", "length_angstrom": 1.313}
{"bond": "N8:N9", "length_angstrom": 1.342}
{"bond": "N9-C10", "length_angstrom": 1.399}
{"bond": "C10=O11", "length_angstrom": 1.196}
{"bond": "N9:N12", "length_angstrom": 1.348}
{"bond": "N12:C6", "length_angstrom": 1.317}

{"angle": "C1-C2-C3", "value_degrees": 110.7}
{"angle": "C1-C2-C4", "value_degrees": 110.7}
{"angle": "C1-C2-O5", "value_degrees": 102.3}
{"angle": "C3-C2-C4", "value_degrees": 112.4}
{"angle": "C3-C2-O5", "value_degrees": 110.1}
{"angle": "C4-C2-O5", "value_degrees": 110.1}
{"angle": "C2-O5-C6", "value_degrees": 121.1}
{"angle": "O5-C6-C7", "value_degrees": 123.2}
{"angle": "O5-C6-N12", "value_degrees": 127.3}
{"angle": "C7-C6-N12", "value_degrees": 109.4}
{"angle": "C6-C7-N8", "value_degrees": 108.4}
{"angle": "C7-N8-N9", "value_degrees": 103.8}
{"angle": "N8-N9-C10", "value_degrees": 120.1}
{"angle": "N8-N9-N12", "value_degrees": 115.6}